# Conformers, computed (isolated molecules, atoms numbered as in the SMILES, hydrogens last, machine-learned potential, ±0.1 kcal/mol)

## CC(C)(C)CO[C@@H]1C[C@@H]2[C@@H](Br)COC[C@]21OC[C@@H]1CNC[C@H]1F

conformer: shape | relative energy (kcal/mol)
1: C1-C2-C5-O6 -177°; C2-C5-O6-C7 -168°; C5-O6-C7-C8 -68°; C14-C15-O16-C17 60°; C15-O16-C17-C18 167°; C8 on C9 equatorial; Br11 on C10 equatorial; O16 on C15 axial; C7 on C15 equatorial | 0.00
2: C1-C2-C5-O6 176°; C2-C5-O6-C7 175°; C5-O6-C7-C8 -75°; C14-C15-O16-C17 72°; C15-O16-C17-C18 -152°; C8 on C9 equatorial; Br11 on C10 equatorial; O16 on C15 axial; C7 on C15 equatorial | 1.97
3: C1-C2-C5-O6 60°; C2-C5-O6-C7 179°; C5-O6-C7-C8 -69°; C14-C15-O16-C17 66°; C15-O16-C17-C18 -112°; C8 on C9 equatorial; Br11 on C10 equatorial; O16 on C15 axial; C7 on C15 equatorial | 2.67
4: C1-C2-C5-O6 -60°; C2-C5-O6-C7 180°; C5-O6-C7-C8 -67°; C14-C15-O16-C17 65°; C15-O16-C17-C18 -112°; C8 on C9 equatorial; Br11 on C10 equatorial; O16 on C15 axial; C7 on C15 equatorial | 2.70
5: C1-C2-C5-O6 60°; C2-C5-O6-C7 113°; C5-O6-C7-C8 -172°; C14-C15-O16-C17 74°; C15-O16-C17-C18 -151°; C8 on C9 equatorial; Br11 on C10 equatorial; O16 on C15 axial; C7 on C15 equatorial | 3.27

## CC(C)(C)CO[C@@H]1C[C@H]2[C@@H](Br)COC[C@@]12OC[C@H]1CNC[C@@H]1F

1: C1-C2-C5-O6 -61°; C2-C5-O6-C7 176°; C5-O6-C7-C8 -83°; C14-C15-O16-C17 70°; C15-O16-C17-C18 166°; C8 on C9 axial; Br11 on C10 equatorial; O16 on C15 axial; C7 on C15 axial | 0.00
2: C1-C2-C5-O6 60°; C2-C5-O6-C7 171°; C5-O6-C7-C8 -175°; C14-C15-O16-C17 -157°; C15-O16-C17-C18 94°; C8 on C9 axial; Br11 on C10 equatorial; O16 on C15 axial; C7 on C15 axial | 0.51
3: C1-C2-C5-O6 60°; C2-C5-O6-C7 117°; C5-O6-C7-C8 -178°; C14-C15-O16-C17 -156°; C15-O16-C17-C18 92° | 1.95
4: C1-C2-C5-O6 62°; C2-C5-O6-C7 169°; C5-O6-C7-C8 -174°; C14-C15-O16-C17 31°; C15-O16-C17-C18 -175°; C8 on C9 axial; Br11 on C10 equatorial; O16 on C15 axial; C7 on C15 axial | 2.40
5: C1-C2-C5-O6 176°; C2-C5-O6-C7 162°; C5-O6-C7-C8 -81°; C14-C15-O16-C17 -162°; C15-O16-C17-C18 -162° | 3.52

## CC(C)(C)COC1CCCCC1

1: C1-C2-C5-O6 -62°; C2-C5-O6-C7 168°; C5-O6-C7-C8 -174°; O6 on C7 axial | 0.00
2: C1-C2-C5-O6 -60°; C2-C5-O6-C7 -170°; C5-O6-C7-C8 167°; O6 on C7 equatorial | 0.05
3: C1-C2-C5-O6 60°; C2-C5-O6-C7 -179°; C5-O6-C7-C8 161°; O6 on C7 equatorial | 0.09
4: C1-C2-C5-O6 62°; C2-C5-O6-C7 -178°; C5-O6-C7-C8 -159°; O6 on C7 axial | 0.10

## CC(C)(C)COc1cc2ccc(C(C)(C)C)cc2cc1NO

1: C1-C2-C5-O6 -61°; C2-C5-O6-C7 -180°; C5-O6-C7-C8 1°; C11-C12-C13-C14 118°; C19-C20-N21-O22 -27° | 0.00
2: C1-C2-C5-O6 -61°; C2-C5-O6-C7 -179°; C5-O6-C7-C8 -1°; C11-C12-C13-C14 180°; C19-C20-N21-O22 25° | 1.26
3: C1-C2-C5-O6 -63°; C2-C5-O6-C7 105°; C5-O6-C7-C8 -7°; C11-C12-C13-C14 180°; C19-C20-N21-O22 -28° | 1.70
4: C1-C2-C5-O6 -64°; C2-C5-O6-C7 105°; C5-O6-C7-C8 -6°; C11-C12-C13-C14 -2°; C19-C20-N21-O22 27° | 2.29

## CC(C)(C)COc1cn(C(=O)O)cc1/C(O)=N/OC(F)F

1: C1-C2-C5-O6 61°; C2-C5-O6-C7 -180°; C5-O6-C7-C8 0°; C8-N9-C10-O11 -180°; N9-C10-O12-H34 -180°; hydrogen bond O16-H···O18 1.96 Å | 0.00
2: C1-C2-C5-O6 -61°; C2-C5-O6-C7 -180°; C5-O6-C7-C8 -1°; C8-N9-C10-O11 0°; N9-C10-O12-H34 180°; hydrogen bond O16-H···O18 1.97 Å | 0.89
3: C1-C2-C5-O6 -60°; C2-C5-O6-C7 178°; C5-O6-C7-C8 2°; C8-N9-C10-O11 1°; N9-C10-O12-H34 -180°; hydrogen bond O16-H···O18 1.96 Å | 1.37
4: C1-C2-C5-O6 -61°; C2-C5-O6-C7 -180°; C5-O6-C7-C8 0°; C8-N9-C10-O11 -180°; N9-C10-O12-H34 180°; hydrogen bond O16-H···O18 1.97 Å | 1.64
5: C1-C2-C5-O6 179°; C2-C5-O6-C7 -180°; C5-O6-C7-C8 -1°; C8-N9-C10-O11 180°; N9-C10-O12-H34 180°; hydrogen bond O16-H···O18 1.95 Å | 1.80

## CC(C)(C)COc1cnc2cc(CCc3ccccc3)ccc2c1

1: C1-C2-C5-O6 62°; C2-C5-O6-C7 -179°; C5-O6-C7-C8 -179°; C11-C12-C13-C14 89°; C12-C13-C14-C15 62° | 0.00
2: C1-C2-C5-O6 60°; C2-C5-O6-C7 -178°; C5-O6-C7-C8 178°; C11-C12-C13-C14 86°; C12-C13-C14-C15 63° | 0.00
3: C1-C2-C5-O6 60°; C2-C5-O6-C7 -180°; C5-O6-C7-C8 179°; C11-C12-C13-C14 93°; C12-C13-C14-C15 179° | 0.71
4: C1-C2-C5-O6 179°; C2-C5-O6-C7 -178°; C5-O6-C7-C8 -3°; C11-C12-C13-C14 85°; C12-C13-C14-C15 62° | 1.83